**Computed conformers (isolated molecules, atoms numbered as in the SMILES, hydrogens last, ±0.004 eV)**

**CN[C@H](CO)N(C)[C@]1(/C=N/O)[C@@H](C=O)CSC[C@@H]1C(C)=O**

conformer	shape	ΔE (eV)
1	C1-N2-C3-C4 -77°; N2-C3-C4-O5 -44°; C3-C4-O5-H29 171°; N2-C3-N6-C7 60°; C3-N6-C8-C9 158°	0.000
2	C1-N2-C3-C4 -95°; N2-C3-C4-O5 -176°; C3-C4-O5-H29 39°; N2-C3-N6-C7 48°; C3-N6-C8-C9 61°; hydrogen bond O5-H···N6 2.15 Å	0.055
3	C1-N2-C3-C4 -67°; N2-C3-C4-O5 -164°; C3-C4-O5-H29 -73°; N2-C3-N6-C7 67°; C3-N6-C8-C9 70°; N6 on C8 equatorial; C9 on C8 axial; C13 on C12 equatorial; C19 on C18 axial; hydrogen bond O5-H···O14 1.92 Å	0.083
4	C1-N2-C3-C4 38°; N2-C3-C4-O5 -178°; C3-C4-O5-H29 -37°; N2-C3-N6-C7 71°; C3-N6-C8-C9 113°; hydrogen bond O5-H···O21 2.09 Å	0.153
5	C1-N2-C3-C4 -180°; N2-C3-C4-O5 -69°; C3-C4-O5-H29 168°; N2-C3-N6-C7 54°; C3-N6-C8-C9 -87°; N6 on C8 equatorial; C9 on C8 axial; C13 on C12 equatorial; C19 on C18 axial	0.165

**CN[C@H](CO)N(C)[C@]1(/C=N\O)[C@@H](C=O)CSC[C@@H]1C(C)=O**

conformer	shape	ΔE (eV)
1	C1-N2-C3-C4 -74°; N2-C3-C4-O5 -37°; C3-C4-O5-H29 -68°; N2-C3-N6-C7 -152°; C3-N6-C8-C9 67°; hydrogen bond O5-H···O11 2.01 Å; hydrogen bond O11-H···N6 1.71 Å	0.000
2	C1-N2-C3-C4 81°; N2-C3-C4-O5 56°; C3-C4-O5-H29 -41°; N2-C3-N6-C7 102°; C3-N6-C8-C9 -134°; hydrogen bond N2-H···O21 2.18 Å; hydrogen bond O5-H···N2 2.17 Å	0.171
3	C1-N2-C3-C4 -166°; N2-C3-C4-O5 -178°; C3-C4-O5-H29 -168°; N2-C3-N6-C7 63°; C3-N6-C8-C9 -91°	0.199
4	C1-N2-C3-C4 -160°; N2-C3-C4-O5 -67°; C3-C4-O5-H29 -77°; N2-C3-N6-C7 41°; C3-N6-C8-C9 1°; N6 on C8 equatorial; C9 on C8 axial; C13 on C12 equatorial; C19 on C18 axial; hydrogen bond O5-H···O14 1.95 Å	0.201